Fish of single atoms of C, H and S, C5H4S5, computed

Start (Å):
S (4.22, -0.13, -0.03); C (1.50, 1.36, 0.00); S (0.24, 2.02, 0.06); H (-0.92, 1.18, -0.03); C (-2.08, 0.25, -0.01); S (-3.06, -0.73, 0.01); H (-4.25, -1.47, 0.04); C (-4.06, 0.03, 0.12); S (-4.18, 1.39, -0.12); H (-3.15, 0.65, -0.05); C (-0.94, -1.33, 0.09); S (0.17, -1.99, 0.04); H (1.52, -1.34, -0.02); C (2.90, -0.59, -0.01)

Relaxed: C2H4S2 and 3 CS
Energy released: 759 kcal/mol, ±2%

Relaxed positions (Å):
S 2.63 -0.57 2.65
C 0.45 2.08 2.54
S -0.73 1.88 1.58
H 1.30 -0.88 -1.05
C 0.53 -0.20 -1.41
S -2.02 0.64 -1.73
H -2.85 0.60 -0.68
C -5.34 0.55 -0.18
S -6.66 0.07 -0.79
H 0.81 0.60 -2.07
C -0.74 -0.36 -1.04
S -1.33 -1.58 0.08
H -0.12 -1.95 0.53
C 1.99 -1.57 1.69

Spiral of single atoms of C and H, C10H18

Start (Å):
C (-0.91, -0.08, 0.10); H (-0.77, -0.88, -0.10); C (0.05, -1.36, 0.07); C (1.10, -1.13, -0.01); H (1.71, -0.63, -0.01); H (1.82, 0.47, -0.00); C (1.53, 1.29, -0.00); H (0.86, 1.93, 0.03); H (0.02, 2.29, -0.14); H (-0.91, 2.13, -0.13); H (-1.81, 1.64, 0.01); C (-2.46, 1.20, -0.07); C (-2.72, 0.31, 0.01); C (-2.68, -0.85, 0.07); H (-2.44, -1.63, -0.04); H (-1.89, -2.41, -0.06); H (-1.09, -2.97, -0.06); C (-0.21, -3.18, 0.01); C (0.86, -3.34, 0.06); H (1.77, -2.88, 0.01); H (2.62, -2.43, 0.12); C (3.17, -1.74, -0.02); H (3.54, -0.84, 0.10); H (3.74, 0.07, 0.05); H (3.60, 1.23, -0.01); H (3.38, 2.01, -0.06); H (2.67, 2.84, 0.02); H (2.12, 3.48, -0.07)

Relaxed: C4H2, 2 C2H2, CH3, CH2, 3 H2 and H
Energy released: 5804 kJ/mol, ±2%

Heated to 2200 K, 1.5 ps at each temperature: C2H5, C4H2, 2 C2H2, 3 H2 (hydrogen) and H

Spiral of single atoms of Mg, Mg29

Start (Å):
Mg (-0.58, 1.07, 0.18); Mg (-2.01, 0.04, -0.11); Mg (-1.67, -1.99, 0.01); Mg (0.14, -3.04, -0.04); Mg (2.14, -2.63, 0.02); Mg (3.55, -1.22, -0.02); Mg (4.02, 0.93, 0.08); Mg (3.19, 2.68, -0.10); Mg (1.91, 4.19, -0.03); Mg (0.11, 4.92, -0.01); Mg (-1.97, 4.71, -0.02); Mg (-3.74, 3.89, -0.06); Mg (-5.15, 2.35, -0.01); Mg (-5.80, 0.51, 0.00); Mg (-5.84, -1.57, 0.01); Mg (-5.21, -3.62, -0.04); Mg (-4.04, -5.13, -0.01); Mg (-2.24, -6.17, 0.05); Mg (-0.28, -6.77, -0.10); Mg (1.68, -6.91, -0.06); Mg (3.53, -6.16, -0.06); Mg (5.31, -5.07, 0.05); Mg (6.66, -3.53, -0.00); Mg (7.56, -1.65, 0.04); Mg (7.79, 0.30, 0.02); Mg (7.68, 2.34, -0.07); Mg (6.95, 4.19, 0.01); Mg (5.89, 6.04, -0.08); Mg (4.38, 7.44, -0.03)

Relaxed: Mg29
Energy released: 77.0 eV, ±2%

Heated to 2200 K, 1.5 ps at each temperature: Mg24, Mg2 and 3 Mg

Table of single atoms of C, Cl and Mg, C4Cl2Mg16

Start (Å):
Mg -4.45 -3.01 0.01
Mg -2.37 -2.94 -0.11
Mg -0.21 -2.99 -0.02
Mg 1.79 -2.83 -0.13
Mg 4.17 -3.00 -0.00
Mg 4.50 -1.25 -0.03
Mg 4.51 0.86 0.02
Mg 4.43 2.96 -0.10
Mg 2.39 3.04 0.10
Mg 0.32 2.91 -0.03
Mg -2.03 3.00 -0.07
Mg -3.99 3.02 0.00
Mg -4.46 1.33 0.09
Mg -4.55 -0.84 -0.09
C -4.60 -3.01 -2.30
C -4.51 -3.03 -4.42
Cl -4.51 2.97 -2.24
Cl -4.43 2.94 -4.36
Mg 4.51 -3.04 -2.28
Mg 4.47 -3.01 -4.56
C 4.58 2.99 -2.18
C 4.37 2.99 -4.47

Relaxed: C4Cl2Mg16
Energy released: 55.0 eV, ±2%

Heated to 2200 K, 1.5 ps at each temperature: C4ClMg6, MgCl and 9 Mg